Electron affinities of radicals, computed (gas phase, 298.15 K, ±2 kJ/mol)

radical: anion | electron affinity (kJ/mol)
[O]C(=O)c1cccc(O)n1: O=C([O-])c1cccc(O)n1 | 351.4
[O]c1cccc(C(=O)O)n1: O=C(O)c1cccc([O-])n1 | 335.3
[NH]C1CCOCC1: [NH-]C1CCOCC1 | 96.7